# Computed electron affinities of radicals (gas phase, 298.15 K, machine-learned potential, ±0.02 eV)

| radical | anion | electron affinity (eV) |
| --- | --- | --- |
| CCc1cocc1[O] | CCc1cocc1[O-] | 1.795 |
| N#C[CH]C=CB(O)O | N#C[CH-]C=CB(O)O | 2.262 |
| CCc1cccc([S])c1 | CCc1cccc([S-])c1 | 2.339 |
| C#CCCOS([CH2])(=O)=O | C#CCCOS([CH2-])(=O)=O | 2.594 |
| [C]#CCCOS(C)(=O)=O | [C-]#CCCOS(C)(=O)=O | 3.259 |
| N#CCC=CB([O])O | N#CCC=CB([O-])O | 3.710 |